Isomers, computed (isolated molecules, 298.15 K):

C12H15F3N2O (±0.3 kcal/mol):

{"isomer": "CO/C(Cc1ccc(C(F)(F)F)cc1)=N\\CCN", "enthalpy_above_the_lowest_of_these_kcal_per_mol": 3.8}
{"isomer": "CO/C(Cc1ccc(C(F)(F)F)cc1)=N/CCN", "enthalpy_above_the_lowest_of_these_kcal_per_mol": 0.0}

C7H10BN3O5S (±0.7 kcal/mol):

{"isomer": "O=[N+]([O-])[C@@H]1CCc2nscc2N1[C@H](O)B(O)O", "enthalpy_above_the_lowest_of_these_kcal_per_mol": 34.7}
{"isomer": "C=C(CO)c1nc(S(N)(=O)=O)cnc1B(O)O", "enthalpy_above_the_lowest_of_these_kcal_per_mol": 0.0}

C12H13F5N2OS (±0.3 kcal/mol):

{"isomer": "ON[C@@H]1CCN(C(F)F)c2c(F)cccc2[C@H](C(F)F)S1", "enthalpy_above_the_lowest_of_these_kcal_per_mol": 1.4}
{"isomer": "ON[C@@H]1CCN(C(F)F)c2c(F)cccc2[C@@H](C(F)F)S1", "enthalpy_above_the_lowest_of_these_kcal_per_mol": 0.0}

C7H11NOS (±0.2 kcal/mol):

{"isomer": "C=C(C)[C@@H](C#N)C[S@@](C)=O", "enthalpy_above_the_lowest_of_these_kcal_per_mol": 0.7}
{"isomer": "C=C(C)[C@@H](C#N)C[S@](C)=O", "enthalpy_above_the_lowest_of_these_kcal_per_mol": 0.0}

C10H13NOS (±0.6 kcal/mol):

{"isomer": "O=N[C@@H](Cc1cccs1)C1CCC1", "enthalpy_above_the_lowest_of_these_kcal_per_mol": 87.2}
{"isomer": "C=C[C@@H](N/C=C\\c1ccco1)SC", "enthalpy_above_the_lowest_of_these_kcal_per_mol": 56.5}
{"isomer": "COc1ccc(N2C[C@@H]2SC)cc1", "enthalpy_above_the_lowest_of_these_kcal_per_mol": 55.9}
{"isomer": "C=C[C@@H](CC#N)S/C=C\\CC(C)=O", "enthalpy_above_the_lowest_of_these_kcal_per_mol": 45.7}
{"isomer": "N=C(CC1CC1)OCc1cccs1", "enthalpy_above_the_lowest_of_these_kcal_per_mol": 45.5}
{"isomer": "C=C(C#N)[C@@H]1SCO[C@@H]2CCC[C@@H]21", "enthalpy_above_the_lowest_of_these_kcal_per_mol": 38.8}
{"isomer": "C=CCCN(C=O)Cc1cccs1", "enthalpy_above_the_lowest_of_these_kcal_per_mol": 31.3}
{"isomer": "Cc1cc(N(C)C)cc(C=O)c1S", "enthalpy_above_the_lowest_of_these_kcal_per_mol": 24.4}
{"isomer": "c1scc2c1C[C@@H]1CCNC[C@H]1O2", "enthalpy_above_the_lowest_of_these_kcal_per_mol": 23.5}
{"isomer": "CSCC(=O)c1cccc(CN)c1", "enthalpy_above_the_lowest_of_these_kcal_per_mol": 17.6}
{"isomer": "CCC(=O)Nc1cccc(SC)c1", "enthalpy_above_the_lowest_of_these_kcal_per_mol": 2.1}
{"isomer": "CC(=O)Nc1cccc(CCS)c1", "enthalpy_above_the_lowest_of_these_kcal_per_mol": 0.0}

C11H12BrF3O (±0.7 kcal/mol):

{"isomer": "COc1ccc([C@@H](Br)CCC(F)(F)F)cc1", "enthalpy_above_the_lowest_of_these_kcal_per_mol": 4.5}
{"isomer": "OCCC[C@@H](Br)c1ccc(C(F)(F)F)cc1", "enthalpy_above_the_lowest_of_these_kcal_per_mol": 1.7}
{"isomer": "OCC[C@@H](Br)Cc1ccc(C(F)(F)F)cc1", "enthalpy_above_the_lowest_of_these_kcal_per_mol": 0.0}

C10H9ClF3NO (±0.7 kcal/mol):

{"isomer": "C/N=C(\\Cc1ccc(Cl)cc1)OC(F)(F)F", "enthalpy_above_the_lowest_of_these_kcal_per_mol": 21.8}
{"isomer": "O=C(CC(F)(F)F)NCc1ccc(Cl)cc1", "enthalpy_above_the_lowest_of_these_kcal_per_mol": 0.0}

C13H21N3O5S2 (±0.3 kcal/mol):

{"isomer": "CO[C@@H]1C[C@@H](S(C)(=O)=O)CS[C@@]1(O)O[C@@H](C)Nc1ncccn1", "enthalpy_above_the_lowest_of_these_kcal_per_mol": 3.8}
{"isomer": "CO[C@@H]1C[C@@H](S(C)(=O)=O)CS[C@]1(O)O[C@H](C)Nc1ncccn1", "enthalpy_above_the_lowest_of_these_kcal_per_mol": 3.3}
{"isomer": "CO[C@@H]1C[C@@H](S(C)(=O)=O)CS[C@@]1(O)O[C@H](C)Nc1ncccn1", "enthalpy_above_the_lowest_of_these_kcal_per_mol": 3.1}
{"isomer": "CO[C@@H]1C[C@@H](S(C)(=O)=O)CS[C@]1(O)O[C@@H](C)Nc1ncccn1", "enthalpy_above_the_lowest_of_these_kcal_per_mol": 0.0}